**Enthalpies of isomers (computed, gas phase, 298.15 K)**

**C7H15NO2S2 (±0.2 kcal/mol)**

| isomer | ΔH relative to the lowest isomer listed (kcal/mol) |
| --- | --- |
| NS(=O)(=O)[C@@H]1CCC[C@H](S)CC1 | 0.6 |
| NS(=O)(=O)[C@@H]1CCC[C@@H](S)CC1 | 0.0 |

**C6H8F2N4O2 (±0.6 kcal/mol)**

| isomer | ΔH relative to the lowest isomer listed (kcal/mol) |
| --- | --- |
| ON[C@@](O)(Cc1ccnnn1)C(F)F | 49.8 |
| CNc1nnoc1[C@@H](/C=N\O)C(F)F | 58.8 |
| CN(C)c1noc(C(F)(F)C(N)=O)n1 | 0.0 |

**C5H6F3NO (±0.2 kcal/mol)**

| isomer | ΔH relative to the lowest isomer listed (kcal/mol) |
| --- | --- |
| C/C(=C\C(F)(F)F)C(N)=O | 0.0 |
| C/C(=C/C(F)(F)F)C(N)=O | 1.0 |

**C9H15NO3 (±0.6 kcal/mol)**

| isomer | ΔH relative to the lowest isomer listed (kcal/mol) |
| --- | --- |
| CC(=O)N[C@@H]1CC[C@H](OC(C)=O)C1 | 14.0 |
| CC(=O)C[C@H]1CC[C@H]([N+](=O)[O-])CC1 | 85.5 |
| COC(=O)[C@H]1CC[C@H](C(N)=O)CC1 | 10.8 |
| NC(=O)[C@H]1CC[C@H](CC(=O)O)CC1 | 0.0 |
| CC(=O)N[C@@H]1CC[C@H](CC(=O)O)C1 | 5.9 |
| CC(=O)N[C@H]1CC[C@@H](C(=O)O)CC1 | 2.7 |